Electron affinities of radicals, computed (isolated molecules, 298.15 K, machine-learned potential, ±2 kJ/mol):

{"radical": "O=C(OCC(F)(F)F)[C](O)C1CC1", "anion": "O=C(OCC(F)(F)F)[C-](O)C1CC1", "electron_affinity_kj_per_mol": 145}
{"radical": "O=C(OCC(F)(F)F)[C](O)C(F)(F)F", "anion": "O=C(OCC(F)(F)F)[C-](O)C(F)(F)F", "electron_affinity_kj_per_mol": 245}
{"radical": "[O]C(C(=O)OCC(F)(F)F)C1CC1", "anion": "O=C(OCC(F)(F)F)C([O-])C1CC1", "electron_affinity_kj_per_mol": 269}
{"radical": "[O]C(C(=O)OCC(F)(F)F)C(F)(F)F", "anion": "O=C(OCC(F)(F)F)C([O-])C(F)(F)F", "electron_affinity_kj_per_mol": 336}